## Computed enthalpies of isomers of C14H16O3 (gas phase, 298.15 K, machine-learned potential, ±0.3 kcal/mol)

isomer: ΔH relative to the lowest isomer listed (kcal/mol)
- C=CO[C@@H](/C=C\OC(C)=O)c1ccc(C)cc1: 0.0
- C=CO[C@@H](/C=C/OC(C)=O)c1ccc(C)cc1: 0.5